Conformers, computed (isolated molecules, atoms numbered as in the SMILES, hydrogens last, ±0.004 eV)

CC(=O)NCNC(=O)NCO

| conformer | shape | relative energy (eV) |
| --- | --- | --- |
| 1 | C1-C2-N4-C5 -173°; C2-N4-C5-N6 66°; N4-C5-N6-C7 68°; C5-N6-C7-O8 10°; N6-C7-N9-C10 -171°; hydrogen bond O11-H···O8 2.30 Å | 0.000 |
| 2 | C1-C2-N4-C5 -174°; C2-N4-C5-N6 67°; N4-C5-N6-C7 67°; C5-N6-C7-O8 9°; N6-C7-N9-C10 -173°; hydrogen bond O11-H···O8 2.27 Å | 0.001 |
| 3 | C1-C2-N4-C5 175°; C2-N4-C5-N6 -65°; N4-C5-N6-C7 -70°; C5-N6-C7-O8 -16°; N6-C7-N9-C10 -174°; hydrogen bond O11-H···O8 2.28 Å | 0.039 |
| 4 | C1-C2-N4-C5 -173°; C2-N4-C5-N6 72°; N4-C5-N6-C7 64°; C5-N6-C7-O8 8°; N6-C7-N9-C10 -19°; hydrogen bond N6-H···O11 2.21 Å | 0.096 |

CC(=O)NCNC(=O)NCOC(C)=O

| conformer | shape | relative energy (eV) |
| --- | --- | --- |
| 1 | C1-C2-N4-C5 -175°; C2-N4-C5-N6 68°; N4-C5-N6-C7 66°; C5-N6-C7-O8 12°; N6-C7-N9-C10 -169° | 0.000 |
| 2 | C1-C2-N4-C5 174°; C2-N4-C5-N6 -67°; N4-C5-N6-C7 -65°; C5-N6-C7-O8 -11°; N6-C7-N9-C10 -169° | 0.015 |
| 3 | C1-C2-N4-C5 174°; C2-N4-C5-N6 -66°; N4-C5-N6-C7 -67°; C5-N6-C7-O8 -11°; N6-C7-N9-C10 -171° | 0.015 |
| 4 | C1-C2-N4-C5 -171°; C2-N4-C5-N6 65°; N4-C5-N6-C7 66°; C5-N6-C7-O8 10°; N6-C7-N9-C10 171° | 0.019 |
| 5 | C1-C2-N4-C5 -169°; C2-N4-C5-N6 81°; N4-C5-N6-C7 69°; C5-N6-C7-O8 -4°; N6-C7-N9-C10 18°; hydrogen bond N6-H···O14 1.94 Å | 0.099 |